Reaction energies, calculated (gas phase, 298.15 K, from a machine-learned potential, ±0.02 eV)

reaction	reaction enthalpy (eV)
CC#CC=CCC=O + water (O) → CC#CC=CCC(O)O	-0.357